Tautomers (calculated, isolated molecules, 298.15 K, ±0.016 to 0.04 eV)

tautomer A: tautomer B | ΔH (A to B) (eV) | ΔG (A to B) (eV)
NC(=O)Oc1cnns1: N=C(O)Oc1cnns1 | 0.821 | 0.851
NC(=O)Oc1nnon1: N=C(O)Oc1nnon1 | 0.811 | 0.858
NC(=O)Oc1nsnc1N(CCCc1cccc(N)c1)C(N)=O: N=C(O)N(CCCc1cccc(N)c1)c1nsnc1OC(N)=O | 0.699 | 0.691
NC(=O)Oc1nsnc1N(CCCc1cccc(N)c1)C(N)=O: N=C(O)Oc1nsnc1N(CCCc1cccc(N)c1)C(=N)O | 1.380 | 1.426
NC(=O)Oc1nsnc1N(CCCc1cccc(N)c1)C(N)=O: N=C(O)Oc1nsnc1N(CCCc1cccc(N)c1)C(N)=O | 0.898 | 0.854
NC(=O)SC1CC1S: N=C(O)SC1CC1S | 0.738 | 0.751
NC(=O)c1[nH]c(O)nc1B(O)O: N=C(O)c1nc(O)[nH]c1B(O)O | 0.237 | 0.272
NC(=O)c1[nH]c(O)nc1B(O)O: N=C(O)C1NC(=O)N=C1B(O)O | 1.129 | 1.094
NC(=O)c1[nH]c(O)nc1B(O)O: NC(=O)c1nc(O)[nH]c1B(O)O | -0.276 | -0.262
NC(=O)c1[nH]c(O)nc1B(O)O: N=C(O)C1N=C(O)N=C1B(O)O | 1.481 | 1.489
NC(=O)c1[nH]ccc1COC(=O)c1cc2cccnc2o1: NC(=O)C1N=CC=C1COC(=O)c1cc2cccnc2o1 | 0.844 | 0.793
NC(=O)c1[nH]ccc1COC(=O)c1cc2cccnc2o1: N=C(O)C1N=CC=C1COC(=O)c1cc2cccnc2o1 | 1.442 | 1.416
NC(=O)c1[nH]ccc1COC(=O)c1cc2cccnc2o1: N=C(O)C1=NC=CC1COC(=O)c1cc2cccnc2o1 | 1.376 | 1.353
NC(=O)c1[nH]ccc1COC(=O)c1cc2cccnc2o1: N=C(O)c1[nH]ccc1COC(=O)c1cc2cccnc2o1 | 0.536 | 0.547
NC(=O)c1[nH]cnc1C(=O)O: N=C(O)C1=NC=NC1C(=O)O | 1.822 | 1.777
NC(=O)c1[nH]cnc1C(=O)O: NC(O)=C1N=CN=C1C(=O)O | 0.466 | 0.489
NC(=O)c1[nH]cnc1C(=O)O: N=C(O)c1[nH]cnc1C(=O)O | 0.499 | 0.515
NC(=O)c1[nH]cnc1C(=O)O: NC(=O)c1nc[nH]c1C(=O)O | -0.088 | -0.085
NC(=O)c1c(O)nc(OC(F)(F)F)nc1CO: NC(=O)C1C(=O)N=C(OC(F)(F)F)N=C1CO | 0.944 | 0.901
NC(=O)c1c(O)nc(OC(F)(F)F)nc1CO: N=C(O)c1c(O)nc(OC(F)(F)F)nc1CO | 0.543 | 0.554
NC(=O)c1c(O)nc(OC(F)(F)F)nc1CO: N=C(O)C1C(=O)N=C(OC(F)(F)F)N=C1CO | 1.582 | 1.558
NC(=O)c1c[nH]c(NC(=O)c2ccsc2)c1: N=C(O)C1C=NC(=NC(=O)c2ccsc2)C1 | 1.461 | 1.468
NC(=O)c1c[nH]c(NC(=O)c2ccsc2)c1: NC(O)=C1C=NC(NC(=O)c2ccsc2)=C1 | 0.975 | 0.962
NC(=O)c1c[nH]c(NC(=O)c2ccsc2)c1: N=C(O)C1=CN=C(NC(=O)c2ccsc2)C1 | 0.869 | 0.882
NC(=O)c1c[nH]c(NC(=O)c2ccsc2)c1: N=C(O)C1=CN=C(N=C(O)c2ccsc2)C1 | 1.034 | 1.070
NC(=O)c1c[nH]nn1: NC(O)=C1C=NN=N1 | 1.048 | 1.061
NC(=O)c1c[nH]nn1: NC(=O)C1C=NN=N1 | 1.187 | 1.175
NC(=O)c1c[nH]nn1: N=C(O)C1C=NN=N1 | 1.790 | 1.787
NC(=O)c1c[nH]nn1: NC(=O)c1cnn[nH]1 | 0.113 | 0.084